**Computed electron affinities of radicals (isolated molecules, 298.15 K, from a machine-learned potential, ±0.5 kcal/mol)**

radical: anion; electron affinity (kcal/mol)
O=Cc1csc([S])n1: O=Cc1csc([S-])n1; 72.5